# Proton affinities (computed, gas phase, 298.15 K, ±2 kJ/mol)

## O=[N+]([O-])Oc1ncccc1C(F)(F)F

{"ion_formed": "O=[N+]([O-])Oc1[nH+]cccc1C(F)(F)F", "atom": "N", "proton_affinity_kj_per_mol": 866}

## NCC=Cc1cccc(S)c1

{"ion_formed": "[NH3+]CC=Cc1cccc(S)c1", "atom": "N", "proton_affinity_kj_per_mol": 929}
{"ion_formed": "NCC=Cc1cccc([SH2+])c1", "atom": "S", "proton_affinity_kj_per_mol": 808}